Conformers, calculated (gas phase, atoms numbered as in the SMILES, hydrogens last, from a machine-learned potential, ±0.4 kJ/mol)

**CC(C)C[C@@H](CN)[C@@H]1CCC[C@@H]1N(C)CN**

{"conformer": "1", "shape": "C1-C2-C4-C5 -62°; C2-C4-C5-C6 102°; C4-C5-C6-N7 67°; C5-C6-N7-H29 -168°; C4-C5-C8-C9 -179°", "energy_above_the_lowest_kj_per_mol": 0.0}
{"conformer": "2", "shape": "C1-C2-C4-C5 69°; C2-C4-C5-C6 103°; C4-C5-C6-N7 -57°; C5-C6-N7-H29 176°; C4-C5-C8-C9 -68°", "energy_above_the_lowest_kj_per_mol": 3.6}
{"conformer": "3", "shape": "C1-C2-C4-C5 44°; C2-C4-C5-C6 62°; C4-C5-C6-N7 61°; C5-C6-N7-H29 -70°; C4-C5-C8-C9 -176°", "energy_above_the_lowest_kj_per_mol": 3.7}
{"conformer": "4", "shape": "C1-C2-C4-C5 -179°; C2-C4-C5-C6 58°; C4-C5-C6-N7 50°; C5-C6-N7-H29 27°; C4-C5-C8-C9 55°; hydrogen bond N7-H···N13 2.14 Å", "energy_above_the_lowest_kj_per_mol": 5.2}
{"conformer": "5", "shape": "C1-C2-C4-C5 59°; C2-C4-C5-C6 53°; C4-C5-C6-N7 63°; C5-C6-N7-H29 177°; C4-C5-C8-C9 -160°", "energy_above_the_lowest_kj_per_mol": 8.8}

**CC(C)C[C@@H](CN)[C@H]1CCC[C@H]1N(C)CN**

{"conformer": "1", "shape": "C1-C2-C4-C5 63°; C2-C4-C5-C6 68°; C4-C5-C6-N7 -133°; C5-C6-N7-H29 -178°; C4-C5-C8-C9 57°; hydrogen bond N7-H···N13 2.14 Å", "energy_above_the_lowest_kj_per_mol": 0.0}
{"conformer": "2", "shape": "C1-C2-C4-C5 -60°; C2-C4-C5-C6 101°; C4-C5-C6-N7 -169°; C5-C6-N7-H29 56°; C4-C5-C8-C9 -58°", "energy_above_the_lowest_kj_per_mol": 1.1}
{"conformer": "3", "shape": "C1-C2-C4-C5 166°; C2-C4-C5-C6 146°; C4-C5-C6-N7 64°; C5-C6-N7-H29 -68°; C4-C5-C8-C9 51°", "energy_above_the_lowest_kj_per_mol": 2.2}
{"conformer": "4", "shape": "C1-C2-C4-C5 176°; C2-C4-C5-C6 101°; C4-C5-C6-N7 61°; C5-C6-N7-H29 -169°; C4-C5-C8-C9 -53°", "energy_above_the_lowest_kj_per_mol": 7.2}
{"conformer": "5", "shape": "C1-C2-C4-C5 -179°; C2-C4-C5-C6 53°; C4-C5-C6-N7 57°; C5-C6-N7-H29 -70°; C4-C5-C8-C9 -56°", "energy_above_the_lowest_kj_per_mol": 7.9}

**CC(C)C[C@@H](CO)Sc1nn[nH]n1**

{"conformer": "1", "shape": "C1-C2-C4-C5 -179°; C2-C4-C5-C6 57°; C4-C5-C6-O7 54°; C5-C6-O7-H26 62°; C4-C5-S8-C9 163°", "energy_above_the_lowest_kj_per_mol": 0.0}
{"conformer": "2", "shape": "C1-C2-C4-C5 -57°; C2-C4-C5-C6 176°; C4-C5-C6-O7 46°; C5-C6-O7-H26 56°; C4-C5-S8-C9 -49°; hydrogen bond O7-H···N10 1.97 Å", "energy_above_the_lowest_kj_per_mol": 0.2}
{"conformer": "3", "shape": "C1-C2-C4-C5 -178°; C2-C4-C5-C6 173°; C4-C5-C6-O7 -69°; C5-C6-O7-H26 -76°; C4-C5-S8-C9 161°", "energy_above_the_lowest_kj_per_mol": 1.5}
{"conformer": "4", "shape": "C1-C2-C4-C5 -180°; C2-C4-C5-C6 173°; C4-C5-C6-O7 -67°; C5-C6-O7-H26 -76°; C4-C5-S8-C9 162°", "energy_above_the_lowest_kj_per_mol": 5.1}
{"conformer": "5", "shape": "C1-C2-C4-C5 180°; C2-C4-C5-C6 175°; C4-C5-C6-O7 50°; C5-C6-O7-H26 59°; C4-C5-S8-C9 -45°; hydrogen bond O7-H···N13 2.06 Å", "energy_above_the_lowest_kj_per_mol": 5.5}

**CC(C)C[C@@H](N)c1cc(C(=O)O)c[nH]1**

{"conformer": "1", "shape": "C1-C2-C4-C5 -62°; C2-C4-C5-N6 -177°; C4-C5-N6-H25 -170°; C4-C5-C7-C8 99°; C8-C9-C10-O11 -180°", "energy_above_the_lowest_kj_per_mol": 0.0}
{"conformer": "2", "shape": "C1-C2-C4-C5 -176°; C2-C4-C5-N6 58°; C4-C5-N6-H25 -68°; C4-C5-C7-C8 24°; C8-C9-C10-O11 -180°", "energy_above_the_lowest_kj_per_mol": 1.8}
{"conformer": "3", "shape": "C1-C2-C4-C5 -148°; C2-C4-C5-N6 -175°; C4-C5-N6-H25 -170°; C4-C5-C7-C8 100°; C8-C9-C10-O11 0°", "energy_above_the_lowest_kj_per_mol": 3.7}
{"conformer": "4", "shape": "C1-C2-C4-C5 177°; C2-C4-C5-N6 178°; C4-C5-N6-H25 177°; C4-C5-C7-C8 131°; C8-C9-C10-O11 0°", "energy_above_the_lowest_kj_per_mol": 10.8}

**CC(C)C[C@@H](c1nn[nH]c1S(N)(=O)=O)c1cccc2ncnnc12**

{"conformer": "1", "shape": "C1-C2-C4-C5 -67°; C2-C4-C5-C6 153°; C4-C5-C6-N7 62°; N9-C10-S11-N12 86°; C10-S11-N12-H36 -136°; hydrogen bond N12-H···N22 2.21 Å; hydrogen bond N12-H···N23 2.28 Å", "energy_above_the_lowest_kj_per_mol": 0.0}
{"conformer": "2", "shape": "C1-C2-C4-C5 67°; C2-C4-C5-C6 159°; C4-C5-C6-N7 27°; N9-C10-S11-N12 -136°; C10-S11-N12-H36 -100°; hydrogen bond N12-H···N23 2.18 Å", "energy_above_the_lowest_kj_per_mol": 1.1}
{"conformer": "3", "shape": "C1-C2-C4-C5 -65°; C2-C4-C5-C6 171°; C4-C5-C6-N7 -152°; N9-C10-S11-N12 111°; C10-S11-N12-H36 114°", "energy_above_the_lowest_kj_per_mol": 15.1}
{"conformer": "4", "shape": "C1-C2-C4-C5 -50°; C2-C4-C5-C6 175°; C4-C5-C6-N7 -1°; N9-C10-S11-N12 105°; C10-S11-N12-H36 71°", "energy_above_the_lowest_kj_per_mol": 16.4}
{"conformer": "5", "shape": "C1-C2-C4-C5 173°; C2-C4-C5-C6 176°; C4-C5-C6-N7 37°; N9-C10-S11-N12 -11°; C10-S11-N12-H36 -111°", "energy_above_the_lowest_kj_per_mol": 17.7}

**CC(C)C[C@@H]1C[C@H](C)CCCc2oncc21**

{"conformer": "1", "shape": "C1-C2-C4-C5 -176°; C2-C4-C5-C6 -174°", "energy_above_the_lowest_kj_per_mol": 0.0}
{"conformer": "2", "shape": "C1-C2-C4-C5 -175°; C2-C4-C5-C6 -174°", "energy_above_the_lowest_kj_per_mol": 4.0}
{"conformer": "3", "shape": "C1-C2-C4-C5 -57°; C2-C4-C5-C6 -59°", "energy_above_the_lowest_kj_per_mol": 5.1}
{"conformer": "4", "shape": "C1-C2-C4-C5 -62°; C2-C4-C5-C6 -150°", "energy_above_the_lowest_kj_per_mol": 8.3}
{"conformer": "5", "shape": "C1-C2-C4-C5 63°; C2-C4-C5-C6 -153°", "energy_above_the_lowest_kj_per_mol": 11.5}